## Conformers (calculated, isolated molecules, atoms numbered as in the SMILES, hydrogens last, from a machine-learned potential, ±0.004 eV)

### CC(C)C(=O)/C=C\[C@@H](O)Cc1ccccc1

conformer: shape, energy above the lowest (eV)
1: C1-C2-C4-O5 -22°; C2-C4-C6-C7 -170°; C6-C7-C8-O9 -37°; C7-C8-O9-H27 45°; C7-C8-C10-C11 -67°; hydrogen bond O9-H···O5 1.73 Å, 0.000
2: C1-C2-C4-O5 24°; C2-C4-C6-C7 162°; C6-C7-C8-O9 71°; C7-C8-O9-H27 -70°; C7-C8-C10-C11 61°; hydrogen bond O9-H···O5 1.97 Å, 0.012
3: C1-C2-C4-O5 -12°; C2-C4-C6-C7 162°; C6-C7-C8-O9 71°; C7-C8-O9-H27 -69°; C7-C8-C10-C11 -55°; hydrogen bond O9-H···O5 1.94 Å, 0.026
4: C1-C2-C4-O5 -101°; C2-C4-C6-C7 166°; C6-C7-C8-O9 68°; C7-C8-O9-H27 -69°; C7-C8-C10-C11 -55°; hydrogen bond O9-H···O5 1.93 Å, 0.032
5: C1-C2-C4-O5 21°; C2-C4-C6-C7 163°; C6-C7-C8-O9 71°; C7-C8-O9-H27 -72°; C7-C8-C10-C11 170°; hydrogen bond O9-H···O5 1.97 Å, 0.038

### CC(C)C(=O)/C=C/[C@@H](O)S(C)(=O)=O

1: C1-C2-C4-O5 14°; C2-C4-C6-C7 -170°; C6-C7-C8-O9 2°; C7-C8-O9-H24 171°; C7-C8-S10-C11 -52°; hydrogen bond O9-H···O12 2.30 Å, 0.000
2: C1-C2-C4-O5 100°; C2-C4-C6-C7 -6°; C6-C7-C8-O9 -1°; C7-C8-O9-H24 175°; C7-C8-S10-C11 -58°, 0.022
3: C1-C2-C4-O5 14°; C2-C4-C6-C7 -175°; C6-C7-C8-O9 161°; C7-C8-O9-H24 171°; C7-C8-S10-C11 -51°, 0.031
4: C1-C2-C4-O5 117°; C2-C4-C6-C7 -172°; C6-C7-C8-O9 1°; C7-C8-O9-H24 172°; C7-C8-S10-C11 -53°, 0.038
5: C1-C2-C4-O5 22°; C2-C4-C6-C7 8°; C6-C7-C8-O9 5°; C7-C8-O9-H24 63°; C7-C8-S10-C11 170°, 0.051

### CC(C)C(=O)/C=C\[C@@H](O)S(C)(=O)=O

1: C1-C2-C4-O5 9°; C2-C4-C6-C7 -151°; C6-C7-C8-O9 -45°; C7-C8-O9-H24 39°; C7-C8-S10-C11 -180°; hydrogen bond O9-H···O5 1.69 Å, 0.000
2: C1-C2-C4-O5 95°; C2-C4-C6-C7 -143°; C6-C7-C8-O9 -49°; C7-C8-O9-H24 38°; C7-C8-S10-C11 -178°; hydrogen bond O9-H···O5 1.71 Å, 0.021
3: C1-C2-C4-O5 109°; C2-C4-C6-C7 -149°; C6-C7-C8-O9 -46°; C7-C8-O9-H24 38°; C7-C8-S10-C11 -179°; hydrogen bond O9-H···O5 1.69 Å, 0.044
4: C1-C2-C4-O5 -10°; C2-C4-C6-C7 160°; C6-C7-C8-O9 160°; C7-C8-O9-H24 74°; C7-C8-S10-C11 163°; hydrogen bond O9-H···O13 2.22 Å, 0.095
5: C1-C2-C4-O5 12°; C2-C4-C6-C7 -157°; C6-C7-C8-O9 140°; C7-C8-O9-H24 164°; C7-C8-S10-C11 81°; hydrogen bond O9-H···O13 2.22 Å, 0.100

### CC(C)C(=O)/C=C/[C@@H](O)c1ccc(N)cc1

1: C1-C2-C4-O5 14°; C2-C4-C6-C7 -178°; C6-C7-C8-O9 -5°; C7-C8-O9-H27 168°; C7-C8-C10-C11 116°, 0.000
2: C1-C2-C4-O5 -108°; C2-C4-C6-C7 -176°; C6-C7-C8-O9 -4°; C7-C8-O9-H27 166°; C7-C8-C10-C11 122°, 0.004
3: C1-C2-C4-O5 107°; C2-C4-C6-C7 -178°; C6-C7-C8-O9 -3°; C7-C8-O9-H27 168°; C7-C8-C10-C11 117°, 0.005
4: C1-C2-C4-O5 18°; C2-C4-C6-C7 -180°; C6-C7-C8-O9 -5°; C7-C8-O9-H27 166°; C7-C8-C10-C11 119°, 0.006
5: C1-C2-C4-O5 23°; C2-C4-C6-C7 7°; C6-C7-C8-O9 -3°; C7-C8-O9-H27 168°; C7-C8-C10-C11 -59°, 0.018

### CC(C)C(=O)/C=C\[C@@H](O)c1ccc(N)cc1

1: C1-C2-C4-O5 113°; C2-C4-C6-C7 158°; C6-C7-C8-O9 75°; C7-C8-O9-H27 -70°; C7-C8-C10-C11 73°; hydrogen bond O9-H···O5 1.99 Å, 0.000
2: C1-C2-C4-O5 16°; C2-C4-C6-C7 -164°; C6-C7-C8-O9 143°; C7-C8-O9-H27 172°; C7-C8-C10-C11 104°, 0.024
3: C1-C2-C4-O5 113°; C2-C4-C6-C7 165°; C6-C7-C8-O9 -27°; C7-C8-O9-H27 57°; C7-C8-C10-C11 125°; hydrogen bond O9-H···O5 1.80 Å, 0.037
4: C1-C2-C4-O5 126°; C2-C4-C6-C7 158°; C6-C7-C8-O9 74°; C7-C8-O9-H27 -70°; C7-C8-C10-C11 66°; hydrogen bond O9-H···O5 1.97 Å, 0.044
5: C1-C2-C4-O5 107°; C2-C4-C6-C7 157°; C6-C7-C8-O9 167°; C7-C8-O9-H27 173°; C7-C8-C10-C11 -63°, 0.050

### CC(C)[C@@H](O)/C=C/C(=O)[N+](=O)[O-]

1: C1-C2-C4-O5 -59°; C2-C4-O5-H21 -166°; C2-C4-C6-C7 -116°; C6-C7-C8-O9 1°; C7-C8-N10-O11 -9°, 0.000
2: C1-C2-C4-O5 -62°; C2-C4-O5-H21 -55°; C2-C4-C6-C7 -120°; C6-C7-C8-O9 2°; C7-C8-N10-O11 -175°, 0.012
3: C1-C2-C4-O5 171°; C2-C4-O5-H21 -57°; C2-C4-C6-C7 -121°; C6-C7-C8-O9 180°; C7-C8-N10-O11 98°, 0.014
4: C1-C2-C4-O5 -58°; C2-C4-O5-H21 -161°; C2-C4-C6-C7 -116°; C6-C7-C8-O9 180°; C7-C8-N10-O11 -89°, 0.017
5: C1-C2-C4-O5 179°; C2-C4-O5-H21 51°; C2-C4-C6-C7 -122°; C6-C7-C8-O9 1°; C7-C8-N10-O11 -168°, 0.040